**Computed isomers (isolated molecules, 298.15 K)**

C9H12BNO5 (±0.03 eV):

| isomer | ΔH relative to the lowest isomer listed (eV) |
| --- | --- |
| O=[N+]([O-])c1ccc(C[C@H](CO)B(O)O)cc1 | 2.961 |
| Cc1cccc(OCB(O)O)c1N(O)C=O | 2.147 |
| O=C(Oc1cnco1)[C@H]1CCC[C@@H]1B(O)O | 0.854 |
| Nc1ccc(COC(=O)OCB(O)O)cc1 | 0.000 |

C11H10F2O (±0.01 eV):

| isomer | ΔH relative to the lowest isomer listed (eV) |
| --- | --- |
| C=C(/C=C\C(F)F)Oc1ccccc1 | 0.115 |
| C=C(/C=C/C(F)F)Oc1ccccc1 | 0.000 |